## Enthalpies of homolysis (computed, isolated molecules, 298.15 K, ±2 kJ/mol)

### COC(=O)C1CCCC(SC)C1

bond	radicals formed	enthalpy of homolysis (kJ/mol)
C-S	COC(=O)C1C[CH]CCC1 + C[S]	304
C-S	COC(=O)C1CCCC([S])C1 + methyl radical ([CH3])	309
C-O	methyl radical ([CH3]) + CSC1CCCC(C([O])=O)C1	364
C-H	COC(=O)[C]1CCCC(SC)C1 + hydrogen atom ([H])	380
C-H	COC(=O)C1CCC[C](SC)C1 + hydrogen atom ([H])	387
C-C	CO[C]=O + CSC1C[CH]CCC1	388
C-H	[CH2]SC1CCCC(C(=O)OC)C1 + hydrogen atom ([H])	391
C-H	COC(=O)C1[CH]C(SC)CCC1 + hydrogen atom ([H])	413
C-H	COC(=O)C1C[CH]CC(SC)C1 + hydrogen atom ([H])	414
C-H	[CH2]OC(=O)C1CCCC(SC)C1 + hydrogen atom ([H])	415
C-H	COC(=O)C1CC[CH]C(SC)C1 + hydrogen atom ([H])	417
C-H	COC(=O)C1[CH]CCC(SC)C1 + hydrogen atom ([H])	418
C-O	methoxy radical (C[O]) + CSC1CCCC([C]=O)C1	419

### C=CCNC(=O)NCCN

bond	radicals formed	enthalpy of homolysis (kJ/mol)
C-N	allyl radical ([CH2]C=C) + [NH]C(=O)NCCN	317
C-C	[CH2]NC(=O)NCC=C + [CH2]N	330
C-H	C=C[CH]NC(=O)NCCN + hydrogen atom ([H])	337
C-N	[CH2]CNC(=O)NCC=C + amino radical ([NH2])	370
C-H	C=CCNC(=O)N[CH]CN + hydrogen atom ([H])	389
C-N	C=CCNC([NH])=O + [CH2]CN	389
C-H	C=CCNC(=O)NC[CH]N + hydrogen atom ([H])	392
C-C	vinyl radical ([CH]=C) + [CH2]NC(=O)NCCN	394
C-N	C=CC[NH] + NCCN[C]=O	394
C-N	C=CCN[C]=O + [NH]CCN	396
N-H	C=CCNC(=O)NCC[NH] + hydrogen atom ([H])	419
N-H	C=CC[N]C(=O)NCCN + hydrogen atom ([H])	428
N-H	C=CCNC(=O)[N]CCN + hydrogen atom ([H])	431
C-H	C=[C]CNC(=O)NCCN + hydrogen atom ([H])	458
C-H	[CH]=CCNC(=O)NCCN + hydrogen atom ([H])	464